**Proton affinities (calculated, gas phase, 298.15 K, ±2 kJ/mol)**

O=Cc1nc(S)cc(Cc2ccccc2)n1:

ion formed,atom,proton affinity (kJ/mol)
O=Cc1nc(S)cc(Cc2ccccc2)[nH+]1,N,942.2
O=Cc1nc(Cc2ccccc2)cc(S)[nH+]1,N,914.2
[OH+]=Cc1nc(S)cc(Cc2ccccc2)n1,O,842.9
O=Cc1nc([SH2+])cc(Cc2ccccc2)n1,S,750.9

CP(C)c1nnc(NO)cc1C(F)(F)F:

ion formed,atom,proton affinity (kJ/mol)
C[PH+](C)c1nnc(NO)cc1C(F)(F)F,P,951.5
CP(C)c1[nH+]nc(NO)cc1C(F)(F)F,N,932.9
CP(C)c1n[nH+]c(NO)cc1C(F)(F)F,N,927.7
CP(C)c1nnc([NH2+]O)cc1C(F)(F)F,N,822.0

COC(=O)C(O)Cc1ccc(F)cc1:

ion formed,atom,proton affinity (kJ/mol)
COC(=[OH+])C(O)Cc1ccc(F)cc1,O,846.5
COC(=O)C([OH2+])Cc1ccc(F)cc1,O,823.0
C[OH+]C(=O)C(O)Cc1ccc(F)cc1,O,770.3

CC(=O)CC(O)C(=O)CO:

ion formed,atom,proton affinity (kJ/mol)
CC(=[OH+])CC(O)C(=O)CO,O,863.7
CC(=O)CC(O)C(=O)C[OH2+],O,849.7

CN(C)CNS(=O)(=O)c1cccc(N)c1:

ion formed,atom,proton affinity (kJ/mol)
C[NH+](C)CNS(=O)(=O)c1cccc(N)c1,N,980.6
CN(C)CNS(=O)(=O)c1cccc([NH3+])c1,N,859.8

OC(c1ccccc1)C(F)(F)F:

ion formed,atom,proton affinity (kJ/mol)
[OH2+]C(c1ccccc1)C(F)(F)F,O,749.4